Computed reaction energies (gas phase, 298.15 K, ±0.6 kcal/mol):

reaction: type | heat of reaction (kcal/mol) | Gibbs energy of reaction (kcal/mol)
NC(Cl)OC(=O)C(N)F + Cl ⇌ NCOC(=O)C(N)F + ClCl: reverse of the chlorination of a saturated carbon | 29.0 | 28.3
NCOC(=O)C(N)(O)Cl + Cl ⇌ NCOC(=O)C(N)O + ClCl: reverse of the chlorination of a saturated carbon | 33.8 | 33.0
C#CCN + O=C(O)NCF ⇌ C#CCNC(=O)NCF + O: reverse of the hydrolysis of the C(=O)-N bond | -2.5 | -1.3
C#CN + CN(C)NC(=O)O ⇌ C#CNC(=O)NN(C)C + O: reverse of the hydrolysis of the C(=O)-N bond | -2.0 | -1.2
O=C(NCF)NCCCCl ⇌ C=CCNC(=O)NCF + Cl: reverse of the addition of hydrogen chloride to the C=C bond | 16.5 | 5.3
NC(=O)NCC(Br)CBr ⇌ C=CCNC(N)=O + BrBr: reverse of the addition of bromine to the C=C bond | 30.4 | 18.7
C=CNC(=O)O + NBr ⇌ C=CNC(=O)NBr + O: reverse of the hydrolysis of the C(=O)-N bond | 1.6 | 2.7
C=CNC(=O)O + N#CN ⇌ C=CNC(=O)NC#N + O: reverse of the hydrolysis of the C(=O)-N bond | 1.8 | 2.5